Geometry and vibrations (computed, isolated molecules, Å, at the energy minimum)

C=C(SC)c1cc([C@H](O)CC[C@H]2CCN[C@@H](/C=N/O)[C@H]2C)no1, C16H25N3O3S

48
C=C(SC)c1cc([C@H](O)CC[C@H]2CCN[C@@H](/C=N/O)[C@H]2C)no1 C16H25N3O3S
N 4.897 0.480 0.466
H -1.296 2.963 -0.407
H -3.152 -7.248 -0.535
C 3.128 2.075 0.619
H -3.740 -4.538 -3.313
H -0.593 0.058 0.192
O -3.124 1.572 -1.353
H 1.934 0.463 2.620
H 3.344 2.125 -0.458
H 1.628 0.635 0.202
C -2.905 -4.409 -1.396
H -3.315 -6.158 -2.526
C 4.122 1.142 1.229
H 4.227 3.668 1.234
H 1.036 2.628 -0.956
H 2.603 5.347 1.070
S -2.217 -5.109 0.060
H 2.707 4.488 -0.473
H -1.693 -7.348 0.467
H -1.541 -6.998 -1.266
C -1.039 0.843 -0.424
H -0.615 0.751 -1.428
H 4.182 1.042 2.310
H -3.724 1.127 -1.960
C 0.746 2.591 0.103
C -2.957 -2.950 -1.339
C 1.318 1.269 2.223
C -0.732 2.216 0.154
C 1.682 1.567 0.771
O 5.739 -0.352 1.220
N -3.584 -0.949 -2.069
C -2.395 -2.042 -0.498
H -2.968 0.679 0.487
H -1.093 2.266 1.186
H -1.760 -2.237 0.347
N 3.257 3.382 1.260
C 0.972 3.986 0.683
C -2.827 -0.791 -1.016
H 6.267 -0.780 0.542
C -2.538 0.593 -0.519
C -3.344 -5.082 -2.470
O -3.678 -2.317 -2.284
C -2.153 -6.846 -0.380
H 1.464 2.143 2.854
H 0.280 0.953 2.309
H 0.357 4.709 0.143
H 0.659 4.009 1.729
C 2.434 4.385 0.589

Harmonic vibrations (cm^-1): 12, 20, 23, 37, 48, 52, 69, 81, 92, 108, 130, 151, 180, 187, 192, 207, 212, 237, 248, 256, 262, 294, 303, 325, 336, 342, 350, 384, 407, 421, 444, 461, 480, 511, 522, 537, 555, 618, 625, 644, 654, 679, 744, 748, 751, 787, 806, 813, 823, 837, 882, 892, 907, 928, 948, 965, 973, 978, 978, 994, 1008, 1015, 1022, 1036, 1040, 1059, 1069, 1089, 1099, 1123, 1131, 1156, 1168, 1171, 1188, 1201, 1210, 1231, 1266, 1270, 1280, 1293, 1306, 1317, 1321, 1328, 1339, 1355, 1357, 1368, 1374, 1390, 1393, 1402, 1411, 1420, 1426, 1431, 1448, 1474, 1475, 1482, 1487, 1493, 1494, 1498, 1510, 1515, 1521, 1523, 1602, 1665, 1702, 2941, 2957, 2983, 2984, 3023, 3028, 3036, 3037, 3047, 3048, 3070, 3082, 3086, 3090, 3112, 3130, 3133, 3139, 3152, 3176, 3271, 3275, 3521, 3785, 3843
Zero-point energy: 1060.8 kJ/mol
Entropy at 298.15 K (vibrations below 60 cm^-1 counted as 60): 696.8 J/(mol K)
Rotational constants (GHz): 0.306, 0.093, 0.075

C=C(SC)c1cc([C@H](O)CC[C@H]2CCN[C@@H](/C=N\O)[C@H]2C)no1, C16H25N3O3S

48
C=C(SC)c1cc([C@H](O)CC[C@H]2CCN[C@@H](/C=N\O)[C@H]2C)no1 C16H25N3O3S
H -0.935 2.256 -0.632
C -4.019 -1.563 4.539
C 0.004 2.222 -1.190
H -0.539 3.763 -2.615
H 1.412 0.950 0.789
H -6.316 -2.117 2.838
H 0.703 2.884 -0.673
C -2.000 -1.791 3.180
H 2.669 0.091 -4.919
C -5.858 -3.100 2.768
C 0.549 0.795 -1.184
N 0.954 2.607 -3.471
H 1.670 3.269 -3.207
H -1.429 -2.715 1.280
O -1.315 -1.074 4.092
N -0.001 -0.946 3.657
H 3.261 0.941 -0.442
C 3.033 1.379 -1.413
C -1.179 -2.144 2.156
O 2.372 -0.862 2.429
C 1.823 0.699 -2.045
O 3.619 3.017 -4.033
H 0.563 -1.814 -0.196
H -5.064 -1.732 4.742
C 1.378 -1.629 1.780
H -3.447 -0.992 5.255
H 2.064 -0.362 -2.178
C 1.484 1.253 -3.452
H 0.675 0.618 -3.834
C -0.218 2.722 -2.614
H 1.695 -2.677 1.755
C 0.073 -1.577 2.516
H 4.393 3.448 -4.400
C 0.729 0.294 0.246
H -1.022 2.139 -3.075
H -0.203 0.157 -1.669
C -3.417 -2.035 3.438
H 2.218 -1.232 -0.120
S -4.173 -2.982 2.167
H 2.869 2.446 -1.269
H -0.237 0.372 0.753
H -5.892 -3.605 3.731
C 1.234 -1.138 0.343
H 2.054 -0.638 3.310
C 2.630 1.045 -4.406
H -6.393 -3.695 2.032
N 3.620 1.788 -4.714
H 3.911 1.266 -2.046

Harmonic vibrations (cm^-1): 9, 12, 19, 35, 51, 70, 77, 94, 104, 121, 132, 154, 182, 191, 206, 228, 231, 250, 251, 261, 265, 284, 314, 322, 330, 365, 375, 388, 400, 413, 451, 486, 499, 504, 542, 578, 608, 625, 641, 644, 662, 746, 747, 748, 774, 787, 800, 810, 820, 828, 862, 880, 882, 908, 919, 927, 933, 970, 978, 985, 994, 1004, 1009, 1028, 1033, 1043, 1054, 1073, 1091, 1101, 1108, 1139, 1160, 1164, 1190, 1199, 1217, 1238, 1261, 1282, 1300, 1301, 1318, 1321, 1329, 1346, 1351, 1356, 1362, 1373, 1383, 1387, 1391, 1400, 1405, 1407, 1418, 1428, 1429, 1475, 1476, 1483, 1487, 1493, 1494, 1500, 1503, 1512, 1519, 1524, 1602, 1664, 1716, 2970, 2993, 2997, 3012, 3014, 3022, 3026, 3029, 3046, 3047, 3066, 3078, 3088, 3092, 3118, 3126, 3139, 3153, 3162, 3176, 3272, 3274, 3561, 3790, 3848
Zero-point energy: 1062.4 kJ/mol
Entropy at 298.15 K (vibrations below 60 cm^-1 counted as 60): 684.9 J/(mol K)
Rotational constants (GHz): 0.459, 0.086, 0.079

C=C[C@]1(OCC(N)=O)C[C@@H]1C(=O)Oc1cnsc1C, C12H14N2O4S

33
C=C[C@]1(OCC(N)=O)C[C@@H]1C(=O)Oc1cnsc1C C12H14N2O4S
C 0.113 -0.396 1.633
C 2.406 0.198 -2.615
C 3.425 0.691 -1.845
N -3.987 1.742 1.382
H 0.965 -1.062 1.630
H -4.737 2.401 1.474
C 3.413 1.053 -0.399
H 0.827 0.779 3.219
C -1.048 -2.044 0.018
H -2.040 -2.406 -0.204
C 0.890 -0.882 -1.195
C -0.931 -0.681 0.623
N 4.057 0.248 -4.227
C -0.541 -0.909 -0.833
C 0.040 0.614 2.499
H 3.640 0.178 0.209
S 4.787 0.809 -2.862
O -2.107 0.061 0.735
O -5.019 0.243 2.740
H -3.422 -1.384 1.449
H 2.154 -0.421 -4.724
O 1.098 0.014 -2.199
H -0.314 -2.780 0.311
C -2.978 -0.433 1.745
H -3.254 1.888 0.713
H -0.802 1.293 2.506
H 4.141 1.832 -0.183
O 1.763 -1.528 -0.683
H -1.219 -0.459 -1.541
C 2.802 -0.039 -3.950
H 2.426 1.412 -0.109
C -4.106 0.547 1.999
H -2.445 -0.578 2.686

Harmonic vibrations (cm^-1): 18, 22, 33, 40, 51, 81, 104, 111, 133, 154, 177, 191, 206, 216, 252, 297, 302, 315, 321, 347, 385, 406, 464, 503, 514, 522, 540, 555, 578, 631, 662, 677, 686, 724, 750, 761, 804, 816, 872, 889, 902, 910, 931, 948, 962, 987, 1024, 1034, 1040, 1053, 1057, 1076, 1101, 1113, 1120, 1136, 1178, 1195, 1244, 1259, 1275, 1320, 1331, 1373, 1378, 1416, 1417, 1421, 1456, 1469, 1482, 1487, 1498, 1499, 1600, 1612, 1687, 1777, 1805, 3045, 3049, 3098, 3119, 3133, 3150, 3155, 3192, 3210, 3216, 3249, 3253, 3604, 3746
Zero-point energy: 663.3 kJ/mol
Entropy at 298.15 K (vibrations below 60 cm^-1 counted as 60): 599.5 J/(mol K)
Rotational constants (GHz): 0.952, 0.134, 0.131

CS(=O)(=O)[C@H](C[SiH3])CC=O, C5H12O3SSi

22
CS(=O)(=O)[C@H](C[SiH3])CC=O C5H12O3SSi
C -2.030 1.309 1.636
H 0.954 -1.559 2.110
H 2.804 -0.042 2.190
C 0.798 -0.432 -2.502
C 0.873 0.720 0.481
H -0.810 1.329 -0.742
H -2.465 -0.284 0.338
H 0.714 1.478 1.252
H -1.249 -0.664 1.534
O -1.705 -0.925 -2.024
H -2.774 1.092 2.421
Si 1.826 -0.697 1.294
C -1.579 0.115 0.842
H 0.782 -1.213 -3.258
S -0.446 -0.890 -1.336
C -0.489 0.459 -0.166
O 0.012 -2.057 -0.630
O -1.644 2.438 1.451
H 1.767 -0.403 -2.012
H 2.577 -1.494 0.309
H 1.543 1.194 -0.242
H 0.538 0.526 -2.946

Harmonic vibrations (cm^-1): 53, 60, 99, 142, 147, 191, 205, 224, 230, 264, 286, 322, 350, 444, 504, 528, 545, 601, 639, 712, 747, 772, 806, 860, 911, 947, 958, 967, 972, 982, 986, 1053, 1108, 1175, 1187, 1197, 1263, 1288, 1340, 1352, 1364, 1391, 1418, 1457, 1458, 1460, 1475, 1779, 2238, 2266, 2274, 2948, 3034, 3040, 3061, 3067, 3082, 3086, 3166, 3176
Zero-point energy: 440.6 kJ/mol
Entropy at 298.15 K (vibrations below 60 cm^-1 counted as 60): 458.7 J/(mol K)
Rotational constants (GHz): 1.140, 0.848, 0.597

C#CCN(CCO)C(=O)O, C6H9NO3

19
C#CCN(CCO)C(=O)O C6H9NO3
H 0.144 -1.415 1.454
O -0.488 0.336 -2.542
H 1.722 0.203 -1.686
H 0.839 1.542 1.356
C 0.861 -2.672 -0.550
O -1.899 1.434 -1.170
H -1.094 0.754 2.740
C -0.805 0.250 1.819
C 1.333 -0.044 -0.700
C -0.835 0.885 -1.353
N 0.149 0.755 -0.430
H -0.740 2.138 0.813
C 1.090 -1.491 -0.630
H 0.666 -3.714 -0.492
H -1.246 0.490 -3.116
O 0.044 -0.818 2.201
C -0.114 1.253 0.914
H 2.085 0.227 0.038
H -1.713 -0.114 1.333

Harmonic vibrations (cm^-1): 41, 68, 90, 118, 150, 199, 264, 301, 356, 404, 458, 487, 502, 536, 563, 642, 650, 681, 777, 790, 882, 923, 942, 994, 1064, 1098, 1136, 1202, 1236, 1245, 1345, 1353, 1383, 1404, 1410, 1422, 1466, 1468, 1505, 1512, 1794, 2172, 3039, 3065, 3079, 3105, 3128, 3131, 3457, 3794, 3814
Zero-point energy: 398.6 kJ/mol
Entropy at 298.15 K (vibrations below 60 cm^-1 counted as 60): 425.0 J/(mol K)
Rotational constants (GHz): 1.568, 1.256, 0.837

OCc1nc2ccc(Cc3ccccc3)cc2[nH]1, C15H14N2O

32
OCc1nc2ccc(Cc3ccccc3)cc2[nH]1 C15H14N2O
H -1.648 1.853 -0.840
H 0.922 1.972 -1.881
C -3.153 1.389 -2.296
C 0.760 0.191 -0.719
H 1.386 1.916 0.406
H 1.917 1.341 3.225
H 0.150 -1.675 -1.586
C -1.078 0.329 -3.802
C 1.574 -0.712 3.627
C -0.798 0.897 -2.562
C -1.852 1.424 -1.813
H -0.270 -0.085 -4.392
O 1.726 -2.101 5.554
H -4.436 0.787 -3.913
H 2.941 -0.477 5.237
C 0.475 -1.189 -0.675
H -2.582 -0.160 -5.253
C 1.274 0.107 1.598
C 0.612 0.935 -2.024
N 1.644 0.436 2.889
H -3.958 1.802 -1.704
H 1.438 -2.624 4.794
C 1.164 0.858 0.430
C -2.383 0.288 -4.289
N 1.193 -1.748 2.933
C 1.904 -0.792 5.083
H 1.263 -0.103 5.641
H 0.370 -2.987 0.507
C 0.588 -1.929 0.488
C -3.423 0.818 -3.538
H 1.285 0.504 -2.769
C 0.995 -1.265 1.645

Harmonic vibrations (cm^-1): 14, 16, 36, 57, 103, 147, 184, 221, 231, 265, 328, 354, 389, 392, 409, 429, 439, 446, 495, 557, 572, 605, 629, 666, 669, 710, 723, 747, 771, 799, 817, 846, 858, 868, 874, 920, 942, 971, 972, 987, 1004, 1019, 1022, 1045, 1050, 1099, 1118, 1146, 1162, 1172, 1190, 1199, 1220, 1228, 1250, 1264, 1303, 1305, 1318, 1334, 1343, 1367, 1382, 1434, 1481, 1487, 1493, 1502, 1522, 1532, 1534, 1595, 1630, 1634, 1653, 1678, 3010, 3036, 3036, 3080, 3169, 3170, 3176, 3180, 3186, 3195, 3207, 3210, 3673, 3716
Zero-point energy: 683.1 kJ/mol
Entropy at 298.15 K (vibrations below 60 cm^-1 counted as 60): 512.1 J/(mol K)
Rotational constants (GHz): 1.349, 0.166, 0.166